## Tautomers, computed (gas phase, 298.15 K, machine-learned potential, ±0.02 eV)

{"tautomer_a": "CC(C)=C1C=CC=C(N)N1", "tautomer_b": "CC(C)c1cccc(N)n1", "delta_h_a_to_b_ev": -1.165, "delta_g_a_to_b_ev": -1.119, "b_at_equilibrium": ">99"}
{"tautomer_a": "CC(C)=C1C=CCC(N)=N1", "tautomer_b": "CC(C)c1cccc(N)n1", "delta_h_a_to_b_ev": -0.935, "delta_g_a_to_b_ev": -0.887, "b_at_equilibrium": ">99"}
{"tautomer_a": "CC(C)C1=NC(=N)CC=C1", "tautomer_b": "CC(C)c1cccc(N)n1", "delta_h_a_to_b_ev": -1.168, "delta_g_a_to_b_ev": -1.154, "b_at_equilibrium": ">99"}
{"tautomer_a": "CC(C)=C1C=CCC(=N)N1", "tautomer_b": "CC(C)c1cccc(N)n1", "delta_h_a_to_b_ev": -1.079, "delta_g_a_to_b_ev": -1.022, "b_at_equilibrium": ">99"}
{"tautomer_a": "CC(C)=C1C=CC=C(O)N1", "tautomer_b": "CC(C)c1cccc(O)n1", "delta_h_a_to_b_ev": -1.234, "delta_g_a_to_b_ev": -1.174, "b_at_equilibrium": ">99"}
{"tautomer_a": "CC(C)C1=NC(=O)CC=C1", "tautomer_b": "CC(C)c1cccc(O)n1", "delta_h_a_to_b_ev": -0.972, "delta_g_a_to_b_ev": -0.940, "b_at_equilibrium": ">99"}
{"tautomer_a": "CC(C)=C1C=CCC(O)=N1", "tautomer_b": "CC(C)c1cccc(O)n1", "delta_h_a_to_b_ev": -0.903, "delta_g_a_to_b_ev": -0.856, "b_at_equilibrium": ">99"}
{"tautomer_a": "CC(C)c1cccc(=O)[nH]1", "tautomer_b": "CC(C)c1cccc(O)n1", "delta_h_a_to_b_ev": -0.046, "delta_g_a_to_b_ev": -0.039, "b_at_equilibrium": 82}
{"tautomer_a": "CC(C)=C1C=CC=C(S(C)(=O)=O)N1", "tautomer_b": "CC(C)c1cccc(S(C)(=O)=O)n1", "delta_h_a_to_b_ev": -0.950, "delta_g_a_to_b_ev": -0.912, "b_at_equilibrium": ">99"}
{"tautomer_a": "CC=C1C=CC=C(c2ccccc2)N1", "tautomer_b": "CCc1cccc(-c2ccccc2)n1", "delta_h_a_to_b_ev": -0.928, "delta_g_a_to_b_ev": -0.913, "b_at_equilibrium": ">99"}
{"tautomer_a": "CC=C1C=CC=C(C(=O)O)N1", "tautomer_b": "CCc1cccc(C(=O)O)n1", "delta_h_a_to_b_ev": -0.901, "delta_g_a_to_b_ev": -0.873, "b_at_equilibrium": ">99"}